## Proton affinities of CC(C)C1COOC1, calculated (gas phase, 298.15 K, from a machine-learned potential, ±0.02 eV)

{"ion_formed": "CC(C)C1CO[OH+]C1", "atom": "O", "proton_affinity_ev": 8.053}